Tautomers (calculated, gas phase, 298.15 K, ±0.018 eV)

tautomer A: tautomer B; ΔH (A to B) (eV); ΔG (A to B) (eV)
CC(=O)CC(O)CBr: C=C(O)CC(O)CBr; 0.476; 0.501
CC(=O)CC(O)CBr: CC(O)=CC(O)CBr; 0.367; 0.383
CC(=O)NCC(O)CF: CC(O)=NCC(O)CF; 0.573; 0.596
CC(=O)NCC(O)CF: C=C(O)NCC(O)CF; 1.192; 1.189
CC(=O)NCC(O)CS: C=C(O)NCC(O)CS; 1.158; 1.167
CC(=O)NCC(O)CS: CC(O)=NCC(O)CS; 0.550; 0.592
CC(=O)OCC(O)CN: C=C(O)OCC(O)CN; 1.100; 1.120
CC(C)CC(O)CC=O: CC(C)CC(O)C=CO; 0.361; 0.376
CC(O)CC(=O)N=[N+]=[N-]: CC(O)C=C(O)N=[N+]=[N-]; 0.837; 0.831